Relaxed molecules: calculated positions (bohr); atoms in the order of the SMILES, hydrogens last

atom	x (bohr)	y (bohr)	z (bohr)
C1	-0.955	-4.839	-0.039
C2	-0.839	-2.009	0.479
C3	-1.985	-1.421	3.056
C4	1.887	-1.049	0.275
Si5	2.290	2.453	0.579
C6	-0.121	4.164	-1.387
N7	0.128	3.393	-4.045
H8	-0.205	-5.285	-1.904
H9	-2.892	-5.536	0.059
H10	0.160	-5.868	1.358
H11	-1.957	-1.049	-0.972
H12	-0.879	-2.315	4.552
H13	-2.037	0.602	3.444
H14	-3.913	-2.136	3.182
H15	2.659	-1.584	-1.565
H16	3.062	-1.992	1.696
H17	2.063	3.323	3.228
H18	4.840	3.170	-0.337
H19	0.018	6.207	-1.075
H20	-1.994	3.597	-0.726
H21	-1.169	4.277	-5.134
H22	1.842	3.904	-4.724

Bonds of each atom but hydrogen, with their lengths:
C1: C2 2.879, H8 2.059, H9 2.061, H10 2.062
C2: C1 2.879, C3 2.881, C4 2.897, H11 2.068
C3: C2 2.881, H12 2.064, H13 2.061, H14 2.060
C4: C2 2.897, Si5 3.538, H15 2.066, H16 2.071
Si5: C4 3.538, C6 3.550, H17 2.797, H18 2.803
C6: Si5 3.550, N7 2.779, H19 2.071, H20 2.066
N7: C6 2.779, H21 1.910, H22 1.913

SMILES: CC(C)C[SiH2]CN

atom	x (bohr)	y (bohr)	z (bohr)
C1	6.657	-0.366	-2.217
O2	4.426	1.121	-2.069
B3	3.200	1.449	0.133
C4	0.651	2.984	0.126
C5	-1.479	1.115	0.448
C6	-2.497	0.592	2.822
C7	-4.396	-1.196	3.128
C8	-5.287	-2.487	1.027
Cl9	-7.660	-4.714	1.384
C10	-4.304	-2.014	-1.359
C11	-2.403	-0.225	-1.629
H12	7.204	-1.067	-0.359
H13	8.166	0.792	-2.994
H14	6.309	-1.952	-3.478
H15	4.013	0.495	2.020
H16	0.427	4.020	-1.639
H17	0.615	4.336	1.684
H18	-1.803	1.601	4.459
H19	-5.185	-1.587	4.969
H20	-5.021	-3.036	-2.973
H21	-1.627	0.142	-3.485

Bonds of each atom but hydrogen, with their lengths:
C1: O2 2.685, H12 2.060, H13 2.055, H14 2.056
O2: C1 2.685, B3 2.542
B3: O2 2.542, C4 2.976, H15 2.265
C4: B3 2.976, C5 2.852, H16 2.059, H17 2.063
C5: C4 2.852, C6 2.635, C11 2.639
C6: C5 2.635, C7 2.626, H18 2.044
C7: C6 2.626, C8 2.622, H19 2.041
C8: C7 2.622, Cl9 3.274, C10 2.624
Cl9: C8 3.274
C10: C8 2.624, C11 2.624, H20 2.040
C11: C5 2.639, C10 2.624, H21 2.045

Aromatic bonds: C5:C6, C5:C11, C6:C7, C7:C8, C8:C10, C10:C11

SMILES: COBCc1ccc(Cl)cc1

atom	x (bohr)	y (bohr)	z (bohr)
N1	-6.191	3.847	0.039
C2	-4.176	3.392	-0.670
C3	-1.626	2.764	-1.518
C4	-0.615	0.482	-0.099
O5	1.852	0.062	-1.036
C6	3.124	-1.910	-0.013
C7	2.272	-3.470	1.772
Br8	4.344	-6.109	2.946
H9	-1.661	2.373	-3.538
H10	-0.391	4.379	-1.206
H11	-0.557	0.850	1.931
H12	-1.800	-1.174	-0.439
H13	4.983	-2.105	-0.826
H14	0.445	-3.382	2.659

Bonds of each atom but hydrogen, with their lengths:
N1: C2 2.184
C2: N1 2.184, C3 2.760
C3: C2 2.760, C4 2.871, H9 2.058, H10 2.057
C4: C3 2.871, O5 2.672, H11 2.064, H12 2.065
O5: C4 2.672, C6 2.560
C6: O5 2.560, C7 2.519, H13 2.038
C7: C6 2.519, Br8 3.555, H14 2.033
Br8: C7 3.555

Double bond: C6=C7
Triple bond: N1#C2

SMILES: N#CCCO/C=C/Br

atom	x (bohr)	y (bohr)	z (bohr)
C1	3.371	-3.278	-1.153
C2	1.734	-2.125	-0.068
C3	-0.314	-0.739	1.203
C4	-2.779	-1.118	-0.164
C5	-3.685	0.264	-2.066
C6	-2.491	2.452	-3.328
C7	-0.275	2.148	-4.974
O8	-0.045	3.250	-2.520
O9	-0.723	-1.678	3.694
C10	1.031	-1.036	5.454
C11	3.150	0.282	5.124
H12	4.831	-4.293	-2.083
H13	0.178	1.255	1.291
H14	-3.856	-2.722	0.506
H15	-5.507	-0.260	-2.842
H16	-3.760	4.005	-3.760
H17	0.006	3.446	-6.527
H18	0.562	0.290	-5.146
H19	0.477	-1.757	7.281
H20	4.317	0.642	6.754
H21	3.782	0.976	3.315

Bonds of each atom but hydrogen, with their lengths:
C1: C2 2.277, H12 2.007
C2: C1 2.277, C3 2.780
C3: C2 2.780, C4 2.844, O9 2.693, H13 2.056
C4: C3 2.844, C5 2.520, H14 2.045
C5: C4 2.520, C6 2.794, H15 2.049
C6: C5 2.794, C7 2.777, O8 2.697, H16 2.052
C7: C6 2.777, O8 2.700, H17 2.043, H18 2.045
O8: C6 2.697, C7 2.700
O9: C3 2.693, C10 2.566
C10: O9 2.566, C11 2.517, H19 2.041
C11: C10 2.517, H20 2.037, H21 2.038

Double bonds: C4=C5, C10=C11
Triple bond: C1#C2

SMILES: C#C[C@@H](/C=C\[C@@H]1CO1)OC=C

atom	x (bohr)	y (bohr)	z (bohr)
C1	1.353	3.180	2.853
C2	2.093	1.866	0.830
C3	3.310	3.119	-1.402
C4	1.762	-0.955	0.696
C5	-0.129	-1.801	-1.301
O6	-0.130	-4.470	-1.309
C7	-2.745	-0.796	-0.766
C8	-4.486	-2.166	0.871
O9	-4.749	-2.269	-1.833
H10	1.604	5.205	2.951
H11	0.489	2.255	4.458
H12	5.148	2.270	-1.796
H13	2.172	2.894	-3.107
H14	3.575	5.132	-1.074
H15	3.567	-1.851	0.244
H16	1.141	-1.691	2.517
H17	0.454	-1.099	-3.160
H18	-1.597	-4.980	-2.260
H19	-2.984	1.227	-0.971
H20	-5.976	-1.147	1.829
H21	-3.869	-3.915	1.727

Bonds of each atom but hydrogen, with their lengths:
C1: C2 2.523, H10 2.043, H11 2.044
C2: C1 2.523, C3 2.834, C4 2.844
C3: C2 2.834, H12 2.063, H13 2.062, H14 2.057
C4: C2 2.844, C5 2.877, H15 2.065, H16 2.060
C5: C4 2.877, O6 2.669, C7 2.853, H17 2.071
O6: C5 2.669, H18 1.821
C7: C5 2.853, C8 2.755, O9 2.706, H19 2.047
C8: C7 2.755, O9 2.719, H20 2.044, H21 2.043
O9: C7 2.706, C8 2.719

Double bond: C1=C2

SMILES: C=C(C)C[C@@H](O)[C@@H]1CO1

atom	x (bohr)	y (bohr)	z (bohr)
C1	-0.591	3.588	3.809
C2	-1.537	1.289	2.443
O3	-3.461	0.203	2.990
C4	0.062	0.353	0.195
C5	2.746	0.296	0.860
N6	4.861	0.173	1.400
C7	-0.832	-2.214	-0.772
C8	0.589	-3.063	-3.142
C9	0.275	-1.242	-5.199
N10	-0.012	0.280	-6.739
H11	-2.050	4.285	5.069
H12	1.089	3.093	4.893
H13	-0.039	5.049	2.467
H14	-0.158	1.772	-1.299
H15	-0.582	-3.625	0.704
H16	-2.848	-2.079	-1.154
H17	2.603	-3.266	-2.757
H18	-0.112	-4.893	-3.767

Bonds of each atom but hydrogen, with their lengths:
C1: C2 2.837, H11 2.050, H12 2.060, H13 2.059
C2: C1 2.837, O3 2.276, C4 2.913
O3: C2 2.276
C4: C2 2.913, C5 2.766, C7 2.885, H14 2.072
C5: C4 2.766, N6 2.186
N6: C5 2.186
C7: C4 2.885, C8 2.891, H15 2.057, H16 2.056
C8: C7 2.891, C9 2.765, H17 2.060, H18 2.057
C9: C8 2.765, N10 2.184
N10: C9 2.184

Double bond: C2=O3
Triple bonds: C5#N6, C9#N10

SMILES: CC(=O)[C@@H](C#N)CCC#N

atom	x (bohr)	y (bohr)	z (bohr)
N1	2.864	-6.326	1.609
C2	1.156	-5.038	1.162
C3	-0.962	-3.362	0.595
C4	-0.157	-0.667	0.116
C5	2.335	0.133	0.205
C6	2.896	2.658	-0.257
C7	0.925	4.292	-0.794
N8	-1.495	3.570	-0.893
C9	-2.003	1.151	-0.447
S10	-5.199	0.204	-0.569
H11	-1.963	-4.109	-1.047
H12	-2.289	-3.435	2.175
H13	3.819	-1.205	0.635
H14	4.818	3.337	-0.194
H15	1.272	6.274	-1.161
H16	-6.020	2.525	-1.137

Bonds of each atom but hydrogen, with their lengths:
N1: C2 2.185
C2: N1 2.185, C3 2.760
C3: C2 2.760, C4 2.853, H11 2.063, H12 2.065
C4: C3 2.853, C5 2.619, C9 2.651
C5: C4 2.619, C6 2.628, H13 2.044
C6: C5 2.628, C7 2.616, H14 2.039
C7: C6 2.616, N8 2.527, H15 2.045
N8: C7 2.527, C9 2.512
C9: C4 2.651, N8 2.512, S10 3.336
S10: C9 3.336, H16 2.527

Triple bond: N1#C2
Aromatic bonds: C4:C5, C4:C9, C5:C6, C6:C7, C7:N8, N8:C9

SMILES: N#CCc1cccnc1S

atom	x (bohr)	y (bohr)	z (bohr)
C1	4.610	-3.127	0.309
C2	2.904	-1.188	-0.970
C3	4.272	-0.152	-3.316
C4	0.457	-2.499	-1.795
C5	2.335	1.063	0.735
S6	3.951	1.720	3.267
C7	0.195	2.792	-0.057
C8	-2.352	1.987	0.974
C9	-2.713	1.370	3.503
C10	-5.116	0.704	4.325
N11	-7.150	0.621	2.831
C12	-6.791	1.230	0.412
C13	-4.463	1.914	-0.593
H14	6.408	-2.300	0.863
H15	4.967	-4.676	-1.002
H16	3.718	-3.889	2.001
H17	4.652	-1.705	-4.614
H18	6.065	0.711	-2.788
H19	3.141	1.247	-4.317
H20	-0.756	-1.265	-2.911
H21	-0.622	-3.162	-0.172
H22	0.936	-4.129	-2.962
H23	0.617	4.681	0.640
H24	0.066	2.881	-2.112
H25	-1.152	1.405	4.821
H26	-5.426	0.217	6.288
H27	-8.448	1.168	-0.786
H28	-4.307	2.382	-2.578

Bonds of each atom but hydrogen, with their lengths:
C1: C2 2.882, H14 2.055, H15 2.060, H16 2.059
C2: C1 2.882, C3 2.907, C4 2.896, C5 2.881
C3: C2 2.907, H17 2.059, H18 2.059, H19 2.059
C4: C2 2.896, H20 2.059, H21 2.059, H22 2.061
C5: C2 2.881, S6 3.075, C7 2.863
S6: C5 3.075
C7: C5 2.863, C8 2.863, H23 2.057, H24 2.061
C8: C7 2.863, C9 2.628, C13 2.630
C9: C8 2.628, C10 2.626, H25 2.043
C10: C9 2.626, N11 2.525, H26 2.046
N11: C10 2.525, C12 2.520
C12: N11 2.520, C13 2.626, H27 2.046
C13: C8 2.630, C12 2.626, H28 2.045

Double bond: C5=S6
Aromatic bonds: C8:C9, C8:C13, C9:C10, C10:N11, N11:C12, C12:C13

SMILES: CC(C)(C)C(=S)Cc1ccncc1